Effects of one substituent (computed, gas phase, 298.15 K, ±0.6 kcal/mol)

**Bond dissociation enthalpy**

substituent,molecule,product,bond dissociation enthalpy (kcal/mol)
cyclopropyl,NC(O)CC1CC1,N[CH]O + [CH2]C1CC1,84.5
difluoromethyl,NC(O)CC(F)F,N[CH]O + [CH2]C(F)F,89.5
benzyl,NC(O)CCc1ccccc1,N[CH]O + [CH2]Cc1ccccc1,87.7
carboxymethyl,NC(O)CCC(=O)O,N[CH]O + [CH2]CC(=O)O,88.5
amino,NCC(N)O,[CH2]N + N[CH]O,82.2
dimethylphosphino,CP(C)CC(N)O,[CH2]P(C)C + N[CH]O,82.2
tert-butyl,CC(C)(C)CC(N)O,[CH2]C(C)(C)C + N[CH]O,84.9
phenoxy,NC(O)COc1ccccc1,N[CH]O + [CH2]Oc1ccccc1,86.4
trifluoromethoxy,NC(O)COC(F)(F)F,N[CH]O + [CH2]OC(F)(F)F,88.6
hydroxymethyl,NC(O)CCO,N[CH]O + [CH2]CO,89.4
dihydroxyboryl,NC(O)CB(O)O,N[CH]O + [CH2]B(O)O,87.2
carbamoyl,NC(=O)CC(N)O,[CH2]C(N)=O + N[CH]O,86.8
methoxycarbonyl,COC(=O)CC(N)O,[CH2]C(=O)OC + N[CH]O,85.5
2-hydroxyethyl,NC(O)CCCO,N[CH]O + [CH2]CCO,88.1
acetamido,CC(=O)NCC(N)O,[CH2]NC(C)=O + N[CH]O,83.7
2-oxopropyl,CC(=O)CCC(N)O,[CH2]CC(C)=O + N[CH]O,87.7
dimethylamino,CN(C)CC(N)O,[CH2]N(C)C + N[CH]O,80.9
propargyl,C#CCCC(N)O,C#CC[CH2] + N[CH]O,88.0
silyl,NC(O)C[SiH3],N[CH]O + [CH2][SiH3],84.4
isopropenyl,C=C(C)CC(N)O,[CH2]C(=C)C + N[CH]O,74.7
cyclobutyl,NC(O)CC1CCC1,N[CH]O + [CH2]C1CCC1,85.7
trimethylsilyl,C[Si](C)(C)CC(N)O,[CH2][Si](C)(C)C + N[CH]O,84.8
2-thienyl,NC(O)Cc1cccs1,N[CH]O + [CH2]c1cccs1,73.7
ethynyl,C#CCC(N)O,C#C[CH2] + N[CH]O,77.3
carboxy,NC(O)CC(=O)O,N[CH]O + [CH2]C(=O)O,85.4
aminomethyl,NCCC(N)O,[CH2]CN + N[CH]O,90.1
2-furyl,NC(O)Cc1ccco1,N[CH]O + [CH2]c1ccco1,73.1
fluoro,NC(O)CF,N[CH]O + [CH2]F,89.6
methoxy,COCC(N)O,[CH2]OC + N[CH]O,85.3
bromo,NC(O)CBr,N[CH]O + [CH2]Br,88.2
mercapto,NC(O)CS,N[CH]O + [CH2]S,82.3
4-chlorophenyl,NC(O)Cc1ccc(Cl)cc1,N[CH]O + [CH2]c1ccc(Cl)cc1,75.5
4-nitrophenyl,NC(O)Cc1ccc([N+](=O)[O-])cc1,N[CH]O + [CH2]c1ccc([N+](=O)[O-])cc1,74.9
4-(trifluoromethyl)phenyl,NC(O)Cc1ccc(C(F)(F)F)cc1,N[CH]O + [CH2]c1ccc(C(F)(F)F)cc1,75.7
H,CC(N)O,[CH3] + N[CH]O,87.2
4-pyridyl,NC(O)Cc1ccncc1,N[CH]O + [CH2]c1ccncc1,76.5
chloro,NC(O)CCl,N[CH]O + [CH2]Cl,86.9
acetyl,CC(=O)CC(N)O,[CH2]C(C)=O + N[CH]O,83.8
nitro,NC(O)C[N+](=O)[O-],N[CH]O + [CH2][N+](=O)[O-],88.0
cyanomethyl,N#CCCC(N)O,[CH2]CC#N + N[CH]O,88.9

substituent,molecule,product,bond dissociation enthalpy (kcal/mol)
trifluoromethoxy,C[Si](C)(C)C(=O)CCC(=O)OC(F)(F)F,C[Si](C)(C)[C]=O + [CH2]CC(=O)OC(F)(F)F,76.2
trimethylsilyl,C[Si](C)(C)C(=O)CCC(=O)[Si](C)(C)C,C[Si](C)(C)[C]=O + [CH2]CC(=O)[Si](C)(C)C,77.0
bromo,C[Si](C)(C)C(=O)CCC(=O)Br,C[Si](C)(C)[C]=O + [CH2]CC(=O)Br,76.0
propargyl,C#CCC(=O)CCC(=O)[Si](C)(C)C,C#CCC(=O)C[CH2] + C[Si](C)(C)[C]=O,76.7
methylsulfinyl,CS(=O)C(=O)CCC(=O)[Si](C)(C)C,[CH2]CC(=O)S(C)=O + C[Si](C)(C)[C]=O,77.7
H,C[Si](C)(C)C(=O)CCC=O,C[Si](C)(C)[C]=O + [CH2]CC=O,75.9
allyl,C=CCC(=O)CCC(=O)[Si](C)(C)C,[CH2]CC(=O)CC=C + C[Si](C)(C)[C]=O,76.5

**Esterification with methanol with CO**

substituent,molecule,product,reaction enthalpy (kcal/mol)
H,O=C(O)Nc1ccc(F)cc1,COC(=O)Nc1ccc(F)cc1 + O,-4.5
2-furyl,O=C(O)N(c1ccc(F)cc1)c1ccco1,COC(=O)N(c1ccc(F)cc1)c1ccco1 + O,-4.7
benzyl,O=C(O)N(Cc1ccccc1)c1ccc(F)cc1,COC(=O)N(Cc1ccccc1)c1ccc(F)cc1 + O,-3.4
ethyl,CCN(C(=O)O)c1ccc(F)cc1,CCN(C(=O)OC)c1ccc(F)cc1 + O,-3.6
hydroxymethyl,O=C(O)N(CO)c1ccc(F)cc1,COC(=O)N(CO)c1ccc(F)cc1 + O,-4.6
oxiranyl,O=C(O)N(c1ccc(F)cc1)C1CO1,COC(=O)N(c1ccc(F)cc1)C1CO1 + O,-3.6
tert-butyl,CC(C)(C)N(C(=O)O)c1ccc(F)cc1,COC(=O)N(c1ccc(F)cc1)C(C)(C)C + O,-4.2
chloro,O=C(O)N(Cl)c1ccc(F)cc1,COC(=O)N(Cl)c1ccc(F)cc1 + O,-5.1
2-thienyl,O=C(O)N(c1ccc(F)cc1)c1cccs1,COC(=O)N(c1ccc(F)cc1)c1cccs1 + O,-3.6